# Conformers (computed, isolated molecules, atoms numbered as in the SMILES, hydrogens last, ±0.4 kJ/mol)

## Nc1ccc([SiH2]OC[C@@H]2CO2)cc1

conformer	shape	ΔE (kJ/mol)
1	H14-N1-C2-C3 -157°; C4-C5-Si6-O7 -80°; C5-Si6-O7-C8 -45°; Si6-O7-C8-C9 -74°; O7-C8-C9-C10 146°	0.0
2	H14-N1-C2-C3 -25°; C4-C5-Si6-O7 -66°; C5-Si6-O7-C8 -54°; Si6-O7-C8-C9 107°; O7-C8-C9-C10 -101°	0.9
3	H14-N1-C2-C3 158°; C4-C5-Si6-O7 144°; C5-Si6-O7-C8 -50°; Si6-O7-C8-C9 138°; O7-C8-C9-C10 17°	1.4
4	H14-N1-C2-C3 26°; C4-C5-Si6-O7 -138°; C5-Si6-O7-C8 48°; Si6-O7-C8-C9 -142°; O7-C8-C9-C10 149°	3.8

## NCCSC[SiH3]

conformer	shape	ΔE (kJ/mol)
1	H7-N1-C2-C3 178°; N1-C2-C3-S4 -64°; C2-C3-S4-C5 -70°; C3-S4-C5-Si6 -175°	0.0
2	H7-N1-C2-C3 -173°; N1-C2-C3-S4 -59°; C2-C3-S4-C5 95°; C3-S4-C5-Si6 82°	2.9
3	H7-N1-C2-C3 60°; N1-C2-C3-S4 179°; C2-C3-S4-C5 70°; C3-S4-C5-Si6 173°	4.1
4	H7-N1-C2-C3 -71°; N1-C2-C3-S4 -179°; C2-C3-S4-C5 74°; C3-S4-C5-Si6 -178°	4.8
5	H7-N1-C2-C3 58°; N1-C2-C3-S4 -66°; C2-C3-S4-C5 174°; C3-S4-C5-Si6 -178°	5.0

## NCN[C@@H]1CCCSC1

conformer	shape	ΔE (kJ/mol)
1	H10-N1-C2-N3 -176°; N1-C2-N3-C4 73°; C2-N3-C4-C5 -159°; N3 on C4 axial	0.0
2	H10-N1-C2-N3 48°; N1-C2-N3-C4 81°; C2-N3-C4-C5 -155°; N3 on C4 axial	0.1
3	H10-N1-C2-N3 -68°; N1-C2-N3-C4 -180°; C2-N3-C4-C5 -159°; N3 on C4 equatorial	1.0
4	H10-N1-C2-N3 157°; N1-C2-N3-C4 65°; C2-N3-C4-C5 -160°; N3 on C4 equatorial	1.7
5	H10-N1-C2-N3 66°; N1-C2-N3-C4 175°; C2-N3-C4-C5 -158°; N3 on C4 equatorial	1.7